# Proton affinities, computed (gas phase, 298.15 K, ±0.02 eV)

## COC(=O)CC(=O)NCBr

| ion formed | atom | proton affinity (eV) |
| --- | --- | --- |
| COC(=O)CC(=[OH+])NCBr | O | 9.186 |

## COC(=O)CC(=O)NCC#N

| ion formed | atom | proton affinity (eV) |
| --- | --- | --- |
| COC(=O)CC(=[OH+])NCC#N | O | 9.044 |

## COC(=O)CC(=O)NCC(=O)O

| ion formed | atom | proton affinity (eV) |
| --- | --- | --- |
| COC(=O)CC(=[OH+])NCC(=O)O | O | 9.498 |

## COC(=O)CC(=O)NCC(C)(C)C

| ion formed | atom | proton affinity (eV) |
| --- | --- | --- |
| COC(=O)CC(=[OH+])NCC(C)(C)C | O | 9.619 |

## COC(=O)CC(=O)NCC(C)C

| ion formed | atom | proton affinity (eV) |
| --- | --- | --- |
| COC(=O)CC(=[OH+])NCC(C)C | O | 9.599 |

## COC(=O)CC(=O)NCC(N)=O

| ion formed | atom | proton affinity (eV) |
| --- | --- | --- |
| COC(=O)CC(=[OH+])NCC(N)=O | O | 9.614 |

## COC(=O)CC(=O)NCC1CC1

| ion formed | atom | proton affinity (eV) |
| --- | --- | --- |
| COC(=O)CC(=[OH+])NCC1CC1 | O | 9.633 |

## COC(=O)CC(=O)NCCN

| ion formed | atom | proton affinity (eV) |
| --- | --- | --- |
| COC(=O)CC(=O)NCC[NH3+] | N | 10.221 |
| COC(=O)CC(=[OH+])NCCN | O | 9.847 |

## COC(=O)CC(=O)NCCc1ccccc1

| ion formed | atom | proton affinity (eV) |
| --- | --- | --- |
| COC(=O)CC(=[OH+])NCCc1ccccc1 | O | 9.691 |

## COC(=O)CC(=O)NCF

| ion formed | atom | proton affinity (eV) |
| --- | --- | --- |
| COC(=O)CC(=[OH+])NCF | O | 9.148 |

## COC(=O)CC(=O)NCNC(C)=O

| ion formed | atom | proton affinity (eV) |
| --- | --- | --- |
| COC(=O)CC(=[OH+])NCNC(C)=O | O | 9.890 |
| COC(=O)CC(=O)NCNC(C)=[OH+] | O | 9.877 |

## COC(=O)CC(=O)NCS

| ion formed | atom | proton affinity (eV) |
| --- | --- | --- |
| COC(=O)CC(=[OH+])NCS | O | 9.328 |